Enthalpies of isomers (computed, isolated molecules, 298.15 K, ±1 kJ/mol)

**C16H24N4O2S**

{"isomer": "O=C(c1nnno1)N1CCCS[C@@H]2[C@@H](CC[C@H]3CCCC[C@H]32)C1", "enthalpy_above_the_lowest_of_these_kj_per_mol": 27.6}
{"isomer": "O=C(c1nnno1)N1CCCS[C@@H]2[C@@H](CC[C@@H]3CCCC[C@@H]32)C1", "enthalpy_above_the_lowest_of_these_kj_per_mol": 18.3}
{"isomer": "O=C(c1nnno1)N1CCCS[C@@H]2[C@@H](CC[C@H]3CCCC[C@@H]32)C1", "enthalpy_above_the_lowest_of_these_kj_per_mol": 17.8}
{"isomer": "O=C(c1nnno1)N1CCCS[C@@H]2[C@@H](CC[C@@H]3CCCC[C@H]32)C1", "enthalpy_above_the_lowest_of_these_kj_per_mol": 0.0}

**C6H12FNO2S**

{"isomer": "CN(/C=C\\CF)CS(C)(=O)=O", "enthalpy_above_the_lowest_of_these_kj_per_mol": 17.2}
{"isomer": "CN(/C=C/CF)CS(C)(=O)=O", "enthalpy_above_the_lowest_of_these_kj_per_mol": 0.0}

**C9H14O3**

{"isomer": "COC(=O)[C@@H]1CC[C@@H](C(C)=O)C1", "enthalpy_above_the_lowest_of_these_kj_per_mol": 2.0}
{"isomer": "COC(=O)[C@@H]1CC[C@H](C(C)=O)C1", "enthalpy_above_the_lowest_of_these_kj_per_mol": 0.0}

**C11H13BO2**

{"isomer": "C=CC/C=C\\c1cccc(B(O)O)c1", "enthalpy_above_the_lowest_of_these_kj_per_mol": 3.2}
{"isomer": "C=CC/C=C/c1cccc(B(O)O)c1", "enthalpy_above_the_lowest_of_these_kj_per_mol": 0.0}